Bond lengths and angles (calculated, isolated molecules, atoms numbered as in the SMILES, hydrogens last):

**O=C(O)C[C@@H]1CCC[C@H]1NC(=O)c1ccccc1**

| bond | length (Å) |
| --- | --- |
| O1=C2 | 1.208 |
| C2-O3 | 1.343 |
| C2-C4 | 1.503 |
| C4-C5 | 1.518 |
| C5-C6 | 1.534 |
| C6-C7 | 1.549 |
| C7-C8 | 1.537 |
| C8-C9 | 1.527 |
| C9-N10 | 1.444 |
| N10-C11 | 1.353 |
| C11=O12 | 1.224 |
| C11-C13 | 1.499 |
| C13:C14 | 1.396 |
| C14:C15 | 1.391 |
| C15:C16 | 1.390 |
| C16:C17 | 1.392 |
| C17:C18 | 1.388 |
| C9-C5 | 1.527 |
| C18:C13 | 1.394 |

| angle | value (degrees) |
| --- | --- |
| O1-C2-O3 | 122.1 |
| O1-C2-C4 | 126.4 |
| O3-C2-C4 | 111.5 |
| C2-C4-C5 | 114.8 |
| C4-C5-C6 | 112.7 |
| C4-C5-C9 | 115.6 |
| C6-C5-C9 | 102.2 |
| C5-C6-C7 | 105.9 |
| C6-C7-C8 | 105.6 |
| C7-C8-C9 | 103.6 |
| C8-C9-N10 | 115.3 |
| C8-C9-C5 | 102.7 |
| N10-C9-C5 | 112.9 |
| C9-N10-C11 | 121.1 |

**O=C(O)C[C@@H]1CCc2ccccc21**

| bond | length (Å) |
| --- | --- |
| O1=C2 | 1.203 |
| C2-O3 | 1.350 |
| C2-C4 | 1.503 |
| C4-C5 | 1.517 |
| C5-C6 | 1.540 |
| C6-C7 | 1.537 |
| C7-C8 | 1.507 |
| C8:C9 | 1.388 |
| C9:C10 | 1.393 |
| C10:C11 | 1.392 |
| C11:C12 | 1.394 |
| C12:C13 | 1.388 |
| C13-C5 | 1.512 |
| C13:C8 | 1.395 |

| angle | value (degrees) |
| --- | --- |
| O1-C2-O3 | 122.4 |
| O1-C2-C4 | 126.1 |
| O3-C2-C4 | 111.5 |
| C2-C4-C5 | 112.9 |
| C4-C5-C6 | 114.1 |
| C4-C5-C13 | 113.9 |
| C6-C5-C13 | 102.3 |
| C5-C6-C7 | 105.0 |
| C6-C7-C8 | 102.7 |
| C7-C8-C9 | 129.2 |
| C7-C8-C13 | 110.2 |
| C9-C8-C13 | 120.5 |
| C8-C9-C10 | 119.1 |
| C9-C10-C11 | 120.4 |